# Bond lengths and angles of C=CO[C@@H](/C=C\COC)B(O)O, computed (gas phase, atoms numbered as in the SMILES, hydrogens last)

bond: length (Å)
C1=C2: 1.333
C2-O3: 1.357
O3-C4: 1.435
C4-C5: 1.496
C5=C6: 1.336
C6-C7: 1.495
C7-O8: 1.425
O8-C9: 1.415
C4-B10: 1.610
B10-O11: 1.346
B10-O12: 1.355

angle: value (degrees)
C1-C2-O3: 128.0
C2-O3-C4: 117.4
O3-C4-C5: 111.0
O3-C4-B10: 106.5
C5-C4-B10: 111.6
C4-C5-C6: 125.9
C5-C6-C7: 123.5
C6-C7-O8: 109.5
C7-O8-C9: 111.8
C4-B10-O11: 121.5
C4-B10-O12: 119.3
O11-B10-O12: 119.2